# Bond lengths and angles (calculated, gas phase, atoms numbered as in the SMILES, hydrogens last)

## C=C[C@@]1(OCF)CO[C@@H]2SCC[C@@](N)(/C=C\C=N/O)[C@]21C(C)(C)C

bond: length (Å)
C1=C2: 1.333
C2-C3: 1.516
C3-O4: 1.440
O4-C5: 1.375
C5-F6: 1.386
C3-C7: 1.568
C7-O8: 1.438
O8-C9: 1.406
C9-S10: 1.798
S10-C11: 1.839
C11-C12: 1.545
C12-C13: 1.552
C13-N14: 1.470
C13-C15: 1.518
C15=C16: 1.344
C16-C17: 1.457
C17=N18: 1.284
N18-O19: 1.404
C13-C20: 1.608
C20-C21: 1.609
C21-C22: 1.549
C21-C23: 1.542
C21-C24: 1.543
C20-C3: 1.596
C20-C9: 1.538

angle: value (degrees)
C1-C2-C3: 128.4
C2-C3-O4: 105.7
C2-C3-C7: 112.5
C2-C3-C20: 114.5
O4-C3-C7: 113.3
O4-C3-C20: 110.3
C7-C3-C20: 100.8
C3-O4-C5: 117.1
O4-C5-F6: 111.0
C3-C7-O8: 107.7
C7-O8-C9: 102.1
O8-C9-S10: 118.0
O8-C9-C20: 105.9
S10-C9-C20: 117.5

## C=CC1(OCc2cccc3c(S(C)(=O)=O)nsc23)CCCCC1

bond: length (Å)
C1=C2: 1.331
C2-C3: 1.507
C3-O4: 1.433
O4-C5: 1.409
C5-C6: 1.504
C6:C7: 1.384
C7:C8: 1.404
C8:C9: 1.379
C9:C10: 1.402
C10:C11: 1.434
C11-S12: 1.773
S12-C13: 1.759
S12=O14: 1.433
S12=O15: 1.434
C11:N16: 1.300
N16:S17: 1.663
S17:C18: 1.733
C3-C19: 1.531
C19-C20: 1.525
C20-C21: 1.524
C21-C22: 1.525
C22-C23: 1.525
C23-C3: 1.532
C18:C6: 1.403
C18:C10: 1.408

angle: value (degrees)
C1-C2-C3: 124.9
C2-C3-O4: 111.1
C2-C3-C19: 109.4
C2-C3-C23: 110.8
O4-C3-C19: 104.5
O4-C3-C23: 111.1
C19-C3-C23: 109.8
C3-O4-C5: 116.6
O4-C5-C6: 108.2
C5-C6-C7: 120.2
C5-C6-C18: 122.7
C7-C6-C18: 117.2
C6-C7-C8: 122.3
C7-C8-C9: 120.8